Bond lengths and angles (calculated, isolated molecules, atoms numbered as in the SMILES, hydrogens last)

**NC[C@@H](CCO)c1ccc(C[C@@H]2CCN[C@H](CO)C2)cn1**

bond	length (Å)
N1-C2	1.456
C2-C3	1.539
C3-C4	1.531
C4-C5	1.516
C5-O6	1.418
C3-C7	1.507
C7:C8	1.393
C8:C9	1.384
C9:C10	1.395
C10-C11	1.502
C11-C12	1.548
C12-C13	1.533
C13-C14	1.538
C14-N15	1.461
N15-C16	1.457
C16-C17	1.521
C17-O18	1.421
C16-C19	1.537
C10:C20	1.393
C20:N21	1.334
N21:C7	1.338
C19-C12	1.547

angle	value (degrees)
N1-C2-C3	116.5
C2-C3-C4	111.6
C2-C3-C7	109.3
C4-C3-C7	111.0
C3-C4-C5	114.5
C4-C5-O6	109.3
C3-C7-C8	121.8
C3-C7-N21	116.5
C8-C7-N21	121.7
C7-C8-C9	119.2
C8-C9-C10	119.8
C9-C10-C11	121.7
C9-C10-C20	116.2
C11-C10-C20	122.0

**CC(=O)C/C=C/P**

bond	length (Å)
C1-C2	1.507
C2=O3	1.209
C2-C4	1.522
C4-C5	1.499
C5=C6	1.336
C6-P7	1.819

angle	value (degrees)
C1-C2-O3	121.9
C1-C2-C4	117.2
O3-C2-C4	120.8
C2-C4-C5	113.3
C4-C5-C6	124.0
C5-C6-P7	120.0